Bonds broken and formed, calculated (gas phase, 298.15 K, bond dissociation enthalpies in kJ/mol, machine-learned potential, ±3 kJ/mol)

C=Cc1oc(C(F)(F)F)cc1C(C)(C)C + [H][H] -> CC(C)C + C=Cc1ccc(C(F)(F)F)o1
Broken: C-C in C=Cc1oc(C(F)(F)F)cc1C(C)(C)C 444, H-H in [H][H] 435
Formed: C-H in CC(C)C 405, C-H in C=Cc1ccc(C(F)(F)F)o1 505
ΔH = 879 - 910 = -31 kJ/mol